Computed positions (bohr) and forces (hartree/bohr, ±0.00018), distorted molecules. Atoms in the order of the SMILES, hydrogens last

## C[Si](C)(C)[C@H](Cl)Cc1ccc(N)cc1

Energy above the relaxed shape: 0.0263 hartree

atom	x (bohr)	y (bohr)	z (bohr)	Fx (hartree/bohr)	Fy (hartree/bohr)	Fz (hartree/bohr)
C1	4.984	-1.848	-4.849	0.0244	-0.0046	0.0159
Si2	2.969	-0.164	-2.490	0.0084	-0.0194	0.0158
C3	4.274	2.951	-1.637	0.0498	-0.0031	-0.0268
C4	2.761	-2.264	0.447	-0.0080	0.0192	-0.0120
C5	-0.215	0.312	-3.913	-0.0400	-0.0336	-0.0103
Cl6	0.203	1.567	-7.098	-0.0014	-0.0024	0.0060
C7	-2.106	2.053	-2.502	0.0121	0.0084	-0.0308
C8	-2.712	1.089	0.011	0.0340	0.0476	0.0681
C9	-3.841	-1.121	0.529	-0.0412	-0.0568	-0.0366
C10	-4.411	-2.097	2.927	0.0137	0.0190	-0.0051
C11	-3.609	-0.693	4.982	-0.0130	-0.0237	0.0203
N12	-3.981	-1.681	7.457	-0.0020	0.0039	-0.0105
C13	-2.350	1.588	4.596	0.0036	0.0068	0.0369
C14	-1.875	2.514	2.267	-0.0266	-0.0431	-0.0525
H15	6.882	-2.277	-3.935	-0.0213	0.0054	-0.0103
H16	4.191	-3.669	-5.399	-0.0017	0.0016	-0.0010
H17	5.350	-0.722	-6.521	-0.0005	0.0004	-0.0031
H18	3.349	3.845	-0.137	-0.0175	0.0149	0.0215
H19	4.313	4.185	-3.336	-0.0027	-0.0043	0.0113
H20	6.339	2.765	-1.038	-0.0256	-0.0001	-0.0074
H21	1.859	-4.032	-0.026	-0.0018	-0.0074	-0.0007
H22	4.653	-2.623	1.124	0.0058	-0.0023	0.0033
H23	1.643	-1.359	1.935	0.0037	-0.0022	-0.0018
H24	-1.219	-1.676	-4.180	0.0219	0.0393	0.0031
H25	-1.190	3.943	-2.409	-0.0106	-0.0095	0.0012
H26	-3.838	2.199	-3.643	0.0062	0.0026	0.0004
H27	-4.530	-2.257	-1.163	0.0093	0.0126	0.0232
H28	-5.386	-3.863	3.173	-0.0012	-0.0029	-0.0015
H29	-4.021	-0.374	8.851	-0.0014	-0.0023	-0.0037
H30	-5.455	-2.917	7.583	0.0088	0.0092	-0.0004
H31	-1.766	2.633	6.297	-0.0011	-0.0035	-0.0099
H32	-0.937	4.212	1.994	0.0160	0.0305	-0.0027

## O=C(O)CCO[N+](=O)[O-]

Energy above the relaxed shape: 0.0113 hartree

atom	x (bohr)	y (bohr)	z (bohr)	Fx (hartree/bohr)	Fy (hartree/bohr)	Fz (hartree/bohr)
O1	-3.571	-3.113	0.325	-0.0848	0.0001	0.0145
C2	-1.408	-3.272	0.107	0.0997	0.0126	-0.0294
O3	-0.060	-5.469	0.161	-0.0253	-0.0042	0.0056
C4	0.339	-1.039	-0.537	0.0170	-0.0235	0.0504
C5	-0.999	1.409	-0.557	-0.0279	-0.0092	0.0098
O6	0.536	3.412	-1.277	0.0191	0.0257	-0.0105
N7	2.068	4.382	0.657	0.0011	-0.0089	0.0201
O8	3.398	6.090	0.013	-0.0033	-0.0020	-0.0033
O9	1.877	3.390	2.731	0.0014	0.0077	-0.0135
H10	-1.390	-6.745	0.410	0.0154	0.0053	-0.0010
H11	1.351	-1.400	-2.202	0.0081	-0.0068	-0.0296
H12	1.865	-1.015	0.927	-0.0130	-0.0004	-0.0076
H13	-1.897	1.763	1.260	-0.0003	0.0018	-0.0017
H14	-2.435	1.391	-2.000	-0.0072	0.0020	-0.0040

## COCC/N=C(\COC(C)=O)OC

Energy above the relaxed shape: 0.0611 hartree

atom	x (bohr)	y (bohr)	z (bohr)	Fx (hartree/bohr)	Fy (hartree/bohr)	Fz (hartree/bohr)
C1	2.956	2.966	3.588	0.0338	-0.0028	0.0639
O2	1.781	2.218	1.453	-0.0331	-0.0093	-0.0084
C3	-0.326	3.829	1.028	-0.0469	-0.0702	0.0053
C4	-1.911	2.551	-1.105	-0.0106	0.0607	0.0159
N5	-3.250	0.562	0.024	-0.0136	-0.0572	-0.0097
C6	-3.033	-1.679	-0.900	0.0283	0.0242	0.0102
C7	-1.209	-2.591	-2.900	0.0087	0.0438	-0.0333
O8	1.333	-2.901	-1.993	-0.0347	-0.0016	0.0211
C9	3.013	-1.215	-2.791	0.0326	-0.0483	-0.0205
C10	5.474	-1.713	-1.683	0.0274	-0.0524	0.0634
O11	2.840	0.036	-4.628	-0.0236	0.0441	-0.0311
O12	-4.171	-3.690	0.013	-0.0347	-0.0231	0.0304
C13	-5.952	-3.254	2.156	0.0681	0.0147	-0.0067
H14	4.500	1.564	3.986	-0.0178	0.0083	0.0030
H15	1.646	3.204	5.394	0.0232	-0.0088	-0.0370
H16	4.013	4.732	3.363	-0.0063	0.0069	-0.0010
H17	-1.555	4.163	2.777	0.0194	-0.0089	-0.0215
H18	0.426	5.424	0.388	0.0247	0.0790	-0.0253
H19	-0.710	2.308	-2.759	0.0005	-0.0109	0.0010
H20	-3.458	3.920	-1.662	0.0204	-0.0055	0.0031
H21	-1.866	-4.341	-3.614	-0.0018	-0.0185	-0.0040
H22	-1.092	-1.196	-4.534	-0.0048	-0.0185	0.0203
H23	5.636	-0.542	-0.059	0.0038	0.0167	0.0157
H24	7.175	-1.471	-2.744	-0.0017	0.0076	-0.0188
H25	5.665	-3.699	-0.726	-0.0113	0.0328	-0.0231
H26	-6.657	-5.008	2.803	-0.0076	-0.0168	-0.0035
H27	-7.232	-1.941	1.446	-0.0301	0.0181	-0.0033
H28	-4.772	-2.360	3.642	-0.0125	-0.0042	-0.0061

## COC/C=N/C(=O)CN(C)C

Energy above the relaxed shape: 0.2923 hartree

atom	x (bohr)	y (bohr)	z (bohr)	Fx (hartree/bohr)	Fy (hartree/bohr)	Fz (hartree/bohr)
C1	2.967	4.071	2.001	-0.1756	0.0435	-0.0737
O2	2.868	5.189	-0.617	-0.0137	0.0027	0.0363
C3	0.184	5.149	-1.480	0.1542	0.1106	-0.0713
C4	-0.188	2.769	-2.177	-0.0727	-0.1566	-0.1024
N5	-2.431	1.756	-1.992	0.0383	0.0570	0.0396
C6	-2.947	-0.590	-2.718	0.0552	-0.0138	0.2176
O7	-3.600	-1.277	-4.562	-0.0754	-0.0698	-0.2268
C8	-2.966	-2.738	-0.309	0.0987	-0.0114	-0.1774
N9	-0.740	-2.697	0.980	0.1042	0.0191	-0.1146
C10	-0.859	-4.069	2.992	0.0687	-0.0741	0.2116
C11	1.484	-3.834	-0.791	0.0215	0.2912	0.0206
H12	2.298	2.259	1.766	-0.0010	-0.0509	0.0014
H13	1.257	4.952	3.108	0.0433	-0.0053	-0.0090
H14	4.635	4.269	2.597	0.1277	0.0177	0.0535
H15	0.418	6.583	-3.238	-0.0140	-0.0354	0.0343
H16	-0.918	5.934	-0.245	-0.0689	0.0401	0.0742
H17	1.018	1.740	-3.745	-0.0046	0.0240	0.0421
H18	-4.167	-2.072	0.725	-0.1512	0.0617	0.1188
H19	-3.362	-4.492	-1.297	-0.0092	-0.0043	0.0006
H20	1.463	-3.960	4.258	-0.0627	0.0013	-0.0336
H21	-2.097	-3.311	4.570	0.0077	-0.0019	-0.0221
H22	-1.045	-6.218	3.306	-0.0053	0.0211	-0.0317
H23	3.332	-3.570	0.060	-0.0045	0.0022	0.0127
H24	1.257	-5.462	-1.131	-0.0430	-0.2321	-0.0512
H25	1.743	-2.552	-2.740	-0.0178	-0.0365	0.0507

## COC(=O)CCc1cccs1

Energy above the relaxed shape: 0.0110 hartree

atom	x (bohr)	y (bohr)	z (bohr)	Fx (hartree/bohr)	Fy (hartree/bohr)	Fz (hartree/bohr)
C1	3.659	0.200	5.332	0.0351	-0.0084	-0.0051
O2	3.694	0.900	2.735	-0.0091	0.0141	-0.0158
C3	2.702	-0.769	1.086	0.0044	-0.0159	0.0171
O4	1.921	-2.818	1.742	-0.0012	0.0069	-0.0014
C5	2.885	0.089	-1.601	-0.0032	-0.0231	-0.0066
C6	0.803	-1.096	-3.262	-0.0032	-0.0101	0.0123
C7	-1.804	-0.114	-2.608	0.0268	0.0017	-0.0061
C8	-3.352	-1.045	-0.814	-0.0434	0.0259	-0.0046
C9	-5.637	0.484	-0.627	-0.0037	0.0080	-0.0015
C10	-5.673	2.586	-2.191	0.0448	-0.0509	0.0116
S11	-2.915	2.644	-3.947	-0.0035	-0.0011	0.0011
H12	4.819	-1.527	5.427	-0.0034	0.0074	0.0103
H13	4.532	1.785	6.388	-0.0082	-0.0125	-0.0081
H14	1.816	-0.262	5.959	-0.0189	0.0001	0.0058
H15	2.780	2.067	-1.615	0.0013	0.0296	-0.0035
H16	4.756	-0.505	-2.267	-0.0027	0.0026	0.0000
H17	0.861	-3.168	-2.908	-0.0030	0.0136	-0.0054
H18	1.155	-0.748	-5.248	0.0053	-0.0001	-0.0027
H19	-3.064	-2.737	0.212	0.0052	-0.0110	0.0077
H20	-7.254	0.087	0.591	0.0085	-0.0019	-0.0021
H21	-7.020	3.961	-2.457	-0.0279	0.0251	-0.0028

## COC/C=N/CC(C)=O

Energy above the relaxed shape: 0.0109 hartree

atom	x (bohr)	y (bohr)	z (bohr)	Fx (hartree/bohr)	Fy (hartree/bohr)	Fz (hartree/bohr)
C1	4.075	2.833	2.371	-0.0146	-0.0323	-0.0353
O2	4.295	0.499	3.692	-0.0076	-0.0062	-0.0040
C3	3.319	-1.619	2.287	0.0022	0.0488	-0.0328
C4	0.488	-1.468	1.982	-0.0008	-0.0029	-0.0048
N5	-0.557	-1.795	-0.161	0.0100	-0.0052	0.0050
C6	-3.277	-1.761	-0.238	0.0115	0.0450	-0.0002
C7	-4.242	0.120	-2.255	0.0143	-0.0222	0.0091
C8	-2.679	0.504	-4.545	0.0266	0.0318	0.0017
O9	-6.234	1.130	-1.942	-0.0239	0.0138	0.0038
H10	2.089	3.320	1.957	0.0041	-0.0038	0.0017
H11	4.799	4.261	3.536	0.0163	0.0174	0.0130
H12	5.058	2.642	0.487	-0.0052	0.0082	0.0192
H13	4.210	-1.667	0.346	-0.0098	-0.0007	0.0178
H14	3.868	-3.221	3.285	0.0074	-0.0283	0.0190
H15	-0.652	-1.089	3.671	0.0030	-0.0005	0.0016
H16	-4.134	-1.257	1.550	-0.0038	0.0033	0.0064
H17	-3.953	-3.529	-0.747	-0.0113	-0.0372	-0.0127
H18	-2.037	-1.231	-5.354	0.0027	-0.0127	-0.0044
H19	-3.684	1.664	-5.923	0.0003	-0.0035	0.0029
H20	-0.887	1.548	-3.962	-0.0216	-0.0130	-0.0070